## Calculated bonds broken and formed (gas phase, 298.15 K, bond dissociation enthalpies in kJ/mol, ±2 kJ/mol)

COC(=O)CP(=O)(O)O + CCl -> CCP(=O)(O)O + COC(=O)Cl
Broken: C-C in COC(=O)CP(=O)(O)O 397.7, C-Cl in CCl 349.7
Formed: C-C in CCP(=O)(O)O 378.9, C-Cl in COC(=O)Cl 359.7
ΔH = 747.4 - 738.6 = 8.8 kJ/mol